Geometry and vibrations (calculated, isolated molecules, Å, at the energy minimum):

**CCO[C@@H]1[C@H](C)N1C(=O)OC, C7H13NO3**

24
CCO[C@@H]1[C@H](C)N1C(=O)OC
O -1.3935 0.8952 -0.0033
C -1.6449 -1.0313 2.2115
O 1.9831 -0.7307 -0.8371
C 1.3145 -1.4635 0.0676
C -0.9896 -1.3599 0.9047
H -0.6866 4.0159 -0.9066
C -0.6115 1.8915 -0.6611
C 3.1152 -1.3982 -1.4024
H -1.2807 3.4439 0.6567
H 3.8247 -1.6619 -0.6227
C -1.2545 3.2309 -0.4099
H -1.5641 0.0322 2.4167
N 0.2918 -0.7092 0.6286
O 1.6003 -2.5928 0.3748
H -1.0466 -2.3940 0.5842
H 3.5529 -0.6882 -2.0949
H -0.8436 -0.6986 -1.2118
H -1.1681 -1.5867 3.0173
H -2.6993 -1.3027 2.1806
H -0.5701 1.6669 -1.7321
H -2.2734 3.2440 -0.7911
C -0.8686 -0.3565 -0.1797
H 0.4070 1.8547 -0.2680
H 2.8056 -2.3010 -1.9221

Vibrational wavenumbers, cm⁻¹: 50, 66, 73, 96, 112, 149, 158, 190, 228, 239, 255, 319, 348, 357, 487, 532, 583, 698, 811, 823, 833, 866, 893, 922, 1017, 1036, 1082, 1087, 1123, 1158, 1162, 1188, 1188, 1195, 1209, 1230, 1296, 1310, 1331, 1383, 1404, 1420, 1442, 1480, 1482, 1493, 1497, 1501, 1510, 1510, 1513, 1532, 1787, 3007, 3052, 3052, 3062, 3065, 3103, 3125, 3133, 3138, 3143, 3148, 3159, 3177
Zero-point energy: 532 kJ/mol
Entropy at 298.15 K (vibrations below 60 cm^-1 counted as 60): 468.2 J/(mol K)
Rotational constants (GHz): 1.462, 0.749, 0.523

**CCO[C@@H]1[C@@H](C(N)=O)[C@](/C=N\C2CCC2)(OC)N[C@@H]1C, C14H25N3O3**

45
CCO[C@@H]1[C@@H](C(N)=O)[C@](/C=N\C2CCC2)(OC)N[C@@H]1C
H 1.3466 -1.7137 3.5327
H 0.0706 -0.9309 -0.5422
H -1.2903 -0.2560 -4.3789
H 2.7373 -0.6275 3.7881
N 2.0432 0.8325 1.7516
H -1.4878 -1.9463 -4.8165
O -0.8554 -0.0357 1.4383
H 4.2691 -0.5050 1.6098
C 1.2613 0.5357 -1.4853
H 2.2248 2.1923 -2.1510
C 2.2495 -1.3023 3.0856
H 1.3155 -1.0788 1.1385
H 2.7788 -3.1570 2.0458
C -2.0384 1.5322 -0.7796
H -2.2958 2.3541 -1.4498
N -1.0051 2.0151 0.1450
C -1.2200 0.4715 2.7065
H -1.3647 2.5854 0.8992
H -4.0490 0.7612 -0.8688
H -0.5114 -1.7711 -2.5302
H 3.6123 -1.5257 0.3039
C -3.3160 1.0385 -0.1144
H -2.0972 -2.5425 -2.4997
C -1.5796 -1.6069 -2.7017
O 2.0831 -0.2830 -1.8544
H 1.0835 2.5457 1.3204
H -1.9241 1.3046 2.6232
C -0.1974 0.8991 0.5817
N 1.3575 1.8629 -1.7673
H -2.8915 -1.0033 -4.2968
C 2.1119 -0.6093 1.7134
H -0.9818 0.8454 -2.5400
H -3.1269 0.1732 0.5135
C 1.0576 1.4579 1.2562
C 3.4813 -1.2046 1.3339
C 0.0047 0.1342 -0.7383
H -3.7384 1.8408 0.4932
O -2.0948 -0.6841 -1.7479
H 0.7454 2.5081 -1.2938
C 3.2675 -2.2662 2.4365
H -1.7126 -0.3420 3.2309
H 4.1288 -2.5638 3.0287
C -1.2768 0.4433 -1.5679
C -1.8284 -1.1697 -4.1322
H -0.3472 0.7916 3.2798

Vibrational wavenumbers, cm⁻¹: 7, 21, 41, 56, 66, 77, 98, 110, 121, 127, 144, 154, 169, 207, 212, 240, 250, 261, 285, 299, 335, 353, 370, 386, 417, 430, 452, 464, 487, 538, 556, 583, 609, 634, 637, 713, 736, 757, 766, 796, 810, 822, 865, 879, 895, 908, 919, 933, 935, 959, 969, 971, 1002, 1014, 1043, 1068, 1085, 1102, 1105, 1113, 1128, 1137, 1145, 1162, 1168, 1182, 1189, 1198, 1203, 1216, 1244, 1249, 1252, 1257, 1268, 1271, 1276, 1288, 1324, 1345, 1361, 1378, 1390, 1393, 1396, 1408, 1416, 1422, 1426, 1442, 1475, 1480, 1492, 1494, 1498, 1504, 1506, 1509, 1515, 1517, 1523, 1624, 1701, 1760, 3006, 3023, 3034, 3040, 3045, 3055, 3061, 3071, 3071, 3073, 3084, 3094, 3100, 3120, 3120, 3122, 3131, 3132, 3142, 3144, 3145, 3160, 3541, 3548, 3702
Zero-point energy: 1030 kJ/mol
Entropy at 298.15 K (vibrations below 60 cm^-1 counted as 60): 633.4 J/(mol K)
Rotational constants (GHz): 0.486, 0.258, 0.222

**CCO[C@@H]1[C@H](C)N[C@@](/C=N\C2CCC2)(OC)[C@@H]1C(N)=O, C14H25N3O3**

45
CCO[C@@H]1[C@H](C)N[C@@](/C=N\C2CCC2)(OC)[C@@H]1C(N)=O
C 0.3360 2.1686 0.3415
O 2.3273 0.3408 -1.0857
N 0.3614 2.3317 1.6010
H 1.2194 -5.1900 -1.5162
H 3.2480 -1.0175 0.7535
C -0.3860 -1.0055 -1.5831
C 0.4719 0.7066 3.5337
C 0.3115 0.0328 -3.8445
N -0.2548 1.4049 -1.8847
C -2.5058 2.2046 -0.3099
H -1.3657 -1.4357 -1.3575
H 0.5547 -3.1034 -0.3336
C 0.3281 -3.2413 -1.3962
C 0.1487 -0.3221 -0.3005
H 1.0651 -4.3595 -3.0707
C -0.3783 1.4654 2.4904
C 1.2904 -4.2244 -2.0148
H -0.2425 -0.7826 0.6056
C 1.6681 -0.3077 -0.2924
H -0.7059 -3.5969 -1.4738
H 0.0630 -0.8670 -4.4016
N 2.2511 -1.0938 0.6502
H -0.2926 1.2677 5.5888
C -0.3990 1.1089 -0.4741
H 1.3639 -0.0153 -3.5705
O -1.7737 0.9970 -0.1489
C -1.0785 2.1755 3.6677
H 1.3886 1.2600 3.7322
O 0.4570 -2.0124 -2.0884
H 0.7114 -0.3373 3.3326
H 0.9303 2.8612 -0.2513
H -1.3625 0.2273 4.6333
H -2.1436 2.3752 3.5753
H 0.1473 0.8982 -4.4856
H -0.5476 3.0977 3.8984
H -1.0711 0.7938 1.9843
C -0.6176 1.0195 4.5820
H -2.3345 2.6299 -1.2977
H 0.7247 1.6224 -2.0417
C -0.5538 0.1562 -2.6069
H 2.3107 -3.8572 -1.9242
H 1.7185 -1.4372 1.4264
H -1.6031 0.1839 -2.9030
H -2.2280 2.9346 0.4538
H -3.5529 1.9424 -0.1933

Vibrational wavenumbers, cm⁻¹: 23, 39, 45, 53, 61, 71, 87, 107, 118, 122, 133, 160, 171, 175, 210, 244, 252, 264, 272, 301, 313, 324, 344, 351, 370, 378, 433, 461, 508, 543, 554, 557, 606, 637, 644, 726, 743, 790, 793, 808, 817, 824, 857, 877, 896, 902, 915, 932, 937, 954, 960, 975, 1001, 1046, 1064, 1067, 1095, 1098, 1111, 1119, 1136, 1142, 1158, 1169, 1178, 1184, 1188, 1190, 1201, 1220, 1239, 1249, 1252, 1260, 1266, 1272, 1286, 1305, 1307, 1325, 1352, 1369, 1375, 1386, 1405, 1416, 1419, 1427, 1444, 1465, 1476, 1490, 1491, 1496, 1499, 1504, 1508, 1514, 1515, 1526, 1529, 1628, 1702, 1753, 2990, 3024, 3024, 3027, 3049, 3049, 3052, 3056, 3068, 3072, 3079, 3093, 3102, 3109, 3114, 3125, 3128, 3130, 3136, 3139, 3143, 3148, 3496, 3594, 3732
Zero-point energy: 1030 kJ/mol
Entropy at 298.15 K (vibrations below 60 cm^-1 counted as 60): 641.7 J/(mol K)
Rotational constants (GHz): 0.521, 0.245, 0.205

**CCO[C@@H]1[C@H](C)N[C@](/C=N/C2CCC2)(OC)[C@@H]1C(N)=O, C14H25N3O3**

45
CCO[C@@H]1[C@H](C)N[C@](/C=N/C2CCC2)(OC)[C@@H]1C(N)=O
C 0.0773 -0.8406 -2.5268
H 0.2245 1.0946 1.4935
H -1.2136 1.7188 -1.0294
N -2.4381 0.3025 -0.1144
C -5.1696 1.7770 -1.6377
H -0.0791 -1.2254 2.3482
H 3.1780 0.7968 -0.3991
H -3.0887 1.9825 -2.2548
N 2.8517 1.7421 -0.2807
C 0.5152 -1.5086 1.4690
O 0.6733 -0.0259 -1.5352
H -5.5387 -0.1191 -0.4265
O 0.9717 2.9667 0.0373
C -0.0422 -0.0067 -0.3052
C -3.6268 1.0921 -0.3359
H -0.9215 -0.4835 -2.7948
C 4.7763 -0.3870 1.7343
C 1.5723 1.9079 0.1212
H 0.0065 -1.8734 -2.1871
H -1.2560 -1.4587 0.3841
H 0.7213 -0.7798 -3.3990
H 5.2018 0.1341 0.8786
N -0.2631 -1.3195 0.2381
C -1.3291 0.7604 -0.5197
C 0.9560 -2.9504 1.6163
C 3.8033 -1.4577 1.2827
H -5.8617 2.3174 -0.9944
H -4.4321 -0.2742 -1.8112
C 1.6409 -0.4672 1.3531
C -4.8065 0.3992 -1.0404
H 1.6171 -3.2240 0.7965
H 5.5900 -0.8400 2.3005
H -5.5367 1.8036 -2.6597
C 0.8765 0.6959 0.7137
H 3.4283 -2.0205 2.1396
H -3.9555 1.4646 0.6365
O 2.7129 -0.9166 0.5405
H 2.0204 -0.1867 2.3392
H 4.2875 0.3505 2.3695
H 3.2420 2.4822 -0.8370
H 1.4632 -3.1190 2.5670
H -3.5159 3.2423 -1.0767
H 4.2931 -2.1647 0.6145
H 0.0839 -3.6017 1.5823
C -3.7102 2.2198 -1.3906

Vibrational wavenumbers, cm⁻¹: 30, 36, 41, 56, 65, 78, 92, 109, 110, 119, 134, 171, 190, 195, 215, 222, 242, 268, 286, 315, 321, 341, 357, 369, 403, 425, 452, 479, 508, 530, 557, 582, 608, 638, 650, 676, 754, 769, 786, 789, 800, 808, 836, 889, 911, 916, 924, 933, 959, 967, 980, 988, 996, 1028, 1061, 1073, 1093, 1115, 1120, 1131, 1136, 1152, 1153, 1160, 1180, 1187, 1189, 1196, 1208, 1221, 1234, 1247, 1253, 1259, 1269, 1274, 1289, 1304, 1329, 1339, 1356, 1371, 1383, 1388, 1393, 1404, 1411, 1420, 1429, 1465, 1478, 1482, 1493, 1495, 1496, 1499, 1504, 1510, 1518, 1521, 1524, 1620, 1717, 1751, 2970, 3009, 3037, 3038, 3043, 3049, 3051, 3059, 3066, 3068, 3074, 3083, 3090, 3097, 3113, 3121, 3124, 3128, 3131, 3135, 3140, 3144, 3515, 3550, 3698
Zero-point energy: 1030 kJ/mol
Entropy at 298.15 K (vibrations below 60 cm^-1 counted as 60): 636.4 J/(mol K)
Rotational constants (GHz): 0.642, 0.194, 0.172

**CCO[C@@H]1[C@H](C=O)OCC[C@@H]1C(=O)O, C9H14O5**

28
CCO[C@@H]1[C@H](C=O)OCC[C@@H]1C(=O)O
C 0.6402 -1.9982 0.7753
H 2.9894 1.6207 1.4563
H -0.0835 -1.6733 1.5215
C -1.5382 -0.0721 -2.2774
H -2.5273 -0.5552 -2.2257
O 2.0928 -0.2347 2.4003
H 0.2941 -1.1550 -2.3688
C 1.3238 -0.7776 0.1759
C 2.0098 0.0468 1.2358
C 0.3116 0.0670 -0.6039
H 2.1014 -1.0947 -0.5282
H -1.0338 2.3646 -0.7372
H 0.8199 0.8525 -1.1664
C -0.4224 -0.8345 -1.5961
H 0.6585 -3.1484 -1.0526
H -1.7754 3.5663 1.3234
H -0.6242 -3.6107 0.0801
O -1.0195 -1.9533 -0.9887
H -2.6624 2.0496 1.1279
C -1.6819 2.4814 1.3180
C -0.7024 2.0512 0.2556
O -1.3621 0.9809 -2.8375
C -0.0677 -2.7681 -0.3215
O -0.6156 0.6274 0.3067
O 2.5640 1.1663 0.7179
H -1.3450 2.1542 2.2997
H 1.3702 -2.6355 1.2734
H 0.2859 2.4824 0.4363

Vibrational wavenumbers, cm⁻¹: 39, 43, 60, 88, 108, 121, 145, 158, 187, 246, 256, 261, 296, 334, 397, 440, 472, 506, 541, 577, 628, 649, 701, 748, 825, 863, 875, 881, 922, 963, 983, 993, 1033, 1078, 1106, 1113, 1133, 1146, 1153, 1169, 1192, 1211, 1234, 1265, 1295, 1308, 1311, 1331, 1337, 1362, 1368, 1388, 1400, 1411, 1416, 1423, 1451, 1484, 1492, 1510, 1510, 1543, 1784, 1822, 2956, 2973, 2979, 3023, 3024, 3050, 3066, 3069, 3070, 3120, 3126, 3131, 3136, 3766
Zero-point energy: 608 kJ/mol
Entropy at 298.15 K (vibrations below 60 cm^-1 counted as 60): 501.6 J/(mol K)
Rotational constants (GHz): 0.808, 0.628, 0.444

**CCO[C@H]1[C@@H](C(=O)O)CCO[C@@H]1C=O, C9H14O5**

28
CCO[C@H]1[C@@H](C(=O)O)CCO[C@@H]1C=O
H -1.7161 -3.5161 -2.0291
C -0.6674 -1.7386 -1.4492
C 1.4437 0.5901 2.1055
H -0.6174 0.0033 2.1761
O -2.0163 1.7919 -1.0560
H 3.5789 0.9639 0.0306
C 2.6488 0.9366 -0.5661
H -0.9574 -1.1538 -2.3286
H 1.6690 0.2413 3.1095
C 0.2168 0.2244 -0.4632
O -0.6359 -0.8910 -0.3139
O 2.4708 1.6829 -1.4966
H 0.1856 0.5971 -1.4899
H 1.9377 -1.0385 -0.6775
H -1.3663 -3.4082 -0.2984
H -2.6500 -2.4197 -1.0012
H 0.2368 2.2254 0.2619
H -0.3343 1.6848 2.6160
H 0.3257 -2.1596 -1.6395
C -1.7596 1.5625 0.2492
H 2.0360 1.4968 1.9196
O 1.8709 -0.4523 1.2338
C -0.0315 0.8892 1.9362
C -1.6619 -2.8398 -1.1776
H -2.9641 1.9652 -1.1164
C -0.2951 1.2963 0.4940
C 1.6645 -0.1352 -0.1241
O -2.6120 1.6013 1.0948

Vibrational wavenumbers, cm⁻¹: 44, 46, 54, 65, 95, 102, 163, 180, 214, 229, 257, 284, 298, 332, 435, 462, 476, 515, 534, 586, 627, 648, 695, 742, 822, 835, 860, 873, 925, 956, 972, 1023, 1055, 1062, 1085, 1106, 1140, 1158, 1162, 1176, 1188, 1201, 1244, 1282, 1294, 1300, 1312, 1330, 1342, 1368, 1372, 1385, 1399, 1409, 1418, 1425, 1446, 1485, 1492, 1508, 1513, 1531, 1778, 1821, 2933, 2974, 2993, 3030, 3032, 3044, 3052, 3058, 3072, 3122, 3127, 3133, 3138, 3773
Zero-point energy: 608 kJ/mol
Entropy at 298.15 K (vibrations below 60 cm^-1 counted as 60): 502.8 J/(mol K)
Rotational constants (GHz): 0.747, 0.595, 0.485